Bond dissociation enthalpies of N#CCOC(=O)C(N)N (calculated, gas phase, 298.15 K, some bonds left out, ±2 kJ/mol):

| bond | radicals formed | bond dissociation enthalpy (kJ/mol) |
| --- | --- | --- |
| C-C | [C]#N + [CH2]OC(=O)C(N)N | 479.3 |
| N-H | N#CCOC(=O)C([NH])N + [H] | 429.9 |
| C-O | N#CC[O] + NC(N)[C]=O | 416.6 |
| C-H | N#C[CH]OC(=O)C(N)N + [H] | 381.6 |
| C-C | N#CCO[C]=O + N[CH]N | 365.8 |
| C-H | N#CCOC(=O)[C](N)N + [H] | 314.7 |